Calculated geometry and vibrations of C#C[C@H]1CC[C@H](NC(=O)c2cc(C#CC(=O)OC)cnc2N)C1, C17H17N3O3 (gas phase, Å, at the energy minimum):

40
C#C[C@H]1CC[C@H](NC(=O)c2cc(C#CC(=O)OC)cnc2N)C1
H -1.264 4.541 -0.800
C 0.965 0.228 4.828
C -0.497 1.341 -0.544
H 3.273 0.810 3.148
C 2.250 1.154 3.003
C 2.808 -1.476 5.743
H 2.023 -0.896 2.342
H 0.216 0.409 5.598
C -0.914 2.587 -1.089
C -1.260 -0.808 -3.487
O -1.986 -2.707 -6.209
N 0.813 0.208 1.139
H -0.383 -0.763 -0.962
O -0.241 2.122 1.694
C 1.620 1.534 4.345
H 1.117 -0.378 0.384
H -2.842 -4.559 -6.599
C -0.628 0.220 -1.343
H 0.834 2.271 4.185
C 1.392 -0.017 2.457
C -1.507 -2.980 -4.987
O -1.218 -4.084 -4.599
H -2.515 -3.484 -7.988
C -2.138 -3.861 -7.045
H -0.562 0.283 3.322
C -1.452 1.610 -3.094
H 2.268 1.989 2.308
C 0.332 -0.301 3.536
H 2.339 1.929 5.059
C -1.382 -1.781 -4.196
H 3.541 -2.151 6.107
H -0.728 3.655 0.618
C 1.966 -0.706 5.350
H 0.067 -1.355 3.588
C 0.026 1.267 0.850
N -1.364 2.701 -2.351
N -0.850 3.730 -0.380
H -1.823 1.744 -4.103
H -1.181 -4.357 -7.181
C -1.112 0.329 -2.649

Frequencies (harmonic, cm-1): 21, 22, 26, 40, 43, 52, 92, 97, 109, 115, 135, 158, 164, 184, 208, 221, 263, 282, 284, 317, 330, 387, 396, 406, 413, 430, 443, 468, 476, 505, 519, 548, 569, 579, 601, 634, 643, 650, 660, 693, 709, 753, 760, 788, 804, 819, 834, 856, 864, 890, 934, 948, 954, 975, 976, 1014, 1032, 1048, 1072, 1076, 1090, 1104, 1157, 1184, 1191, 1206, 1214, 1230, 1237, 1272, 1277, 1306, 1312, 1318, 1321, 1344, 1352, 1358, 1375, 1382, 1407, 1441, 1477, 1483, 1487, 1491, 1496, 1504, 1508, 1563, 1588, 1620, 1656, 1705, 1767, 2166, 2283, 3067, 3068, 3069, 3074, 3084, 3089, 3125, 3133, 3137, 3150, 3179, 3185, 3188, 3462, 3546, 3665, 3711
Zero-point energy: 832 kJ/mol
Entropy at 298.15 K (vibrations below 60 cm^-1 counted as 60): 655.9 J/(mol K)
Rotational constants (GHz): 0.421, 0.094, 0.078